Calculated isomers (gas phase, 298.15 K)

C5H8FNO (±1.5 kJ/mol):

| isomer | ΔH relative to the lowest isomer listed (kJ/mol) |
| --- | --- |
| C#CC[C@@](N)(O)CF | 214 |
| NCCC(=O)/C=C/F | 133 |
| CC(=O)NC/C=C\F | 81 |
| O=C1C[C@@H](F)CCN1 | 0 |

C9H14F3N (±1 kJ/mol):

| isomer | ΔH relative to the lowest isomer listed (kJ/mol) |
| --- | --- |
| C=C[C@@H](N/C=C/C(C)C)C(F)(F)F | 1 |
| C=C[C@@H](N/C=C\C(C)C)C(F)(F)F | 0 |

C7H8O3 (±0.8 kJ/mol):

| isomer | ΔH relative to the lowest isomer listed (kJ/mol) |
| --- | --- |
| OOC/C=C\c1ccco1 | 8 |
| OOC/C=C/c1ccco1 | 0 |

C12H14BN5O4S2 (±4 kJ/mol):

| isomer | ΔH relative to the lowest isomer listed (kJ/mol) |
| --- | --- |
| NC(=O)OB(OCCO[C@@H]1Cc2nccnc2S1)c1scnc1N | 3 |
| NC(=O)[C@@]1(B(O)O)CC[C@@H](C=O)[C@@H]1CSc1ncnc2nnsc12 | 0 |

C7H14OS (±0.8 kJ/mol):

| isomer | ΔH relative to the lowest isomer listed (kJ/mol) |
| --- | --- |
| CS[C@@H]1O[C@@H]1C(C)(C)C | 15 |
| CS[C@@H]1O[C@H]1C(C)(C)C | 0 |

C12H18F3N3O (±3 kJ/mol):

| isomer | ΔH relative to the lowest isomer listed (kJ/mol) |
| --- | --- |
| FC(F)(F)c1[nH]ccc1NOC[C@@H]1CCCNCC1 | 222 |
| C[C@@H]1CCC[C@@H](C(F)(F)F)C[C@H]1N(C)c1ncno1 | 63 |
| C[C@@H](c1n[nH]c(OC(F)(F)F)n1)C1CCCCCC1 | 0 |